Calculated enthalpies of isomers of C6H7F3O3 (gas phase, 298.15 K, ±0.01 eV):

isomer: relative enthalpy (eV)
- O=C(/C=C\CO)COC(F)(F)F: 0.042
- O=C(/C=C/CO)COC(F)(F)F: 0.000